**Computed bonds broken and formed (gas phase, 298.15 K, bond dissociation enthalpies in kJ/mol, machine-learned potential, ±2 kJ/mol)**

COc1ccc(C=CB(O)O)cc1 + CCl → C + COc1ccc(C=CB(O)O)cc1Cl
Broken: H-C in COc1ccc(C=CB(O)O)cc1 471.5, C-Cl in CCl 349.7
Formed: H-C in C 438.0, C-Cl in COc1ccc(C=CB(O)O)cc1Cl 398.0
ΔH = 821.2 - 836.0 = -14.8 kJ/mol

CC(C)(C)C1CCC(O)C1=O + C → CC + CC(C)C1CCC(O)C1=O
Broken: C-C in CC(C)(C)C1CCC(O)C1=O 363.2, C-H in C 438.0
Formed: C-C in CC 376.5, C-H in CC(C)C1CCC(O)C1=O 404.4
ΔH = 801.2 - 780.9 = 20.3 kJ/mol